Bond dissociation enthalpy by substituent (computed, gas phase, 298.15 K, ±2 kJ/mol)

substituent	molecule	product	bond dissociation enthalpy (kJ/mol)
phenyl	CON1CCC(c2ccccc2)CC1=O	CON1[CH]CC(c2ccccc2)CC1=O + [H]	386
H	CON1CCCCC1=O	CON1[CH]CCCC1=O + [H]	386
acetyl	CON1CCC(C(C)=O)CC1=O	CON1[CH]CC(C(C)=O)CC1=O + [H]	386
methyl	CON1CCC(C)CC1=O	CON1[CH]CC(C)CC1=O + [H]	386
chloro	CON1CCC(Cl)CC1=O	CON1[CH]CC(Cl)CC1=O + [H]	386
cyano	CON1CCC(C#N)CC1=O	CON1[CH]CC(C#N)CC1=O + [H]	387
ethynyl	C#CC1CCN(OC)C(=O)C1	C#CC1C[CH]N(OC)C(=O)C1 + [H]	387
tert-butyl	CON1CCC(C(C)(C)C)CC1=O	CON1[CH]CC(C(C)(C)C)CC1=O + [H]	387
methoxycarbonyl	COC(=O)C1CCN(OC)C(=O)C1	COC(=O)C1C[CH]N(OC)C(=O)C1 + [H]	387
amino	CON1CCC(N)CC1=O	CON1[CH]CC(N)CC1=O + [H]	387
nitro	CON1CCC([N+](=O)[O-])CC1=O	CON1[CH]CC([N+](=O)[O-])CC1=O + [H]	388
hydroxy	CON1CCC(O)CC1=O	CON1[CH]CC(O)CC1=O + [H]	391

substituent	molecule	product	bond dissociation enthalpy (kJ/mol)
tert-butyl	CC(C)(C)COC(=O)NCO	CC(C)(C)COC(=O)[N]CO + [H]	455
aminomethyl	NCCOC(=O)NCO	NCCOC(=O)[N]CO + [H]	455
amino	NCOC(=O)NCO	NCOC(=O)[N]CO + [H]	456
ethyl	CCCOC(=O)NCO	CCCOC(=O)[N]CO + [H]	456
isopropyl	CC(C)COC(=O)NCO	CC(C)COC(=O)[N]CO + [H]	456
H	COC(=O)NCO	COC(=O)[N]CO + [H]	457
carbamoyl	NC(=O)COC(=O)NCO	NC(=O)COC(=O)[N]CO + [H]	457
formyl	O=CCOC(=O)NCO	O=CCOC(=O)[N]CO + [H]	457
mercapto	O=C(NCO)OCS	O=C([N]CO)OCS + [H]	459
chloro	O=C(NCO)OCCl	O=C([N]CO)OCCl + [H]	461
hydroxy	O=C(NCO)OCO	O=C([N]CO)OCO + [H]	461
bromo	O=C(NCO)OCBr	O=C([N]CO)OCBr + [H]	461

substituent	molecule	product	bond dissociation enthalpy (kJ/mol)
dimethylphosphino	CC#CCC(=S)OCP(C)C	CC#CC[C]=S + CP(C)C[O]	373
chloro	CC#CCC(=S)OCCl	CC#CC[C]=S + [O]CCl	384
mercapto	CC#CCC(=S)OCS	CC#CC[C]=S + [O]CS	399
ethynyl	C#CCOC(=S)CC#CC	C#CC[O] + CC#CC[C]=S	402
H	CC#CCC(=S)OC	CC#CC[C]=S + C[O]	403
cyanomethyl	CC#CCC(=S)OCCC#N	CC#CC[C]=S + N#CCC[O]	405